Reaction enthalpies from bond strengths (calculated, isolated molecules, 298.15 K, bond dissociation enthalpies in kJ/mol, from a machine-learned potential, ±2 kJ/mol)

CN(C)C1CCCCC1O + O → OC1CCCCC1O + CNC
Broken: C-N in CN(C)C1CCCCC1O 340.1, O-H in O 496.4
Formed: C-O in OC1CCCCC1O 410.7, N-H in CNC 392.6
ΔH = 836.5 - 803.3 = 33.2 kJ/mol

O=COC1CCCCN1 + CCl → C + O=COC1CCCC(Cl)N1
Broken: H-C in O=COC1CCCCN1 388.4, C-Cl in CCl 349.7
Formed: H-C in C 438.0, C-Cl in O=COC1CCCC(Cl)N1 335.2
ΔH = 738.1 - 773.2 = -35.1 kJ/mol

COc1ncc(C=O)cn1 + [H][H] → COc1ncccn1 + C=O
Broken: C-C in COc1ncc(C=O)cn1 423.1, H-H in [H][H] 435.4
Formed: C-H in COc1ncccn1 484.9, C-H in C=O 368.5
ΔH = 858.5 - 853.4 = 5.1 kJ/mol

CC(=O)c1cnccc1C(N)=O + S → CS + NC(=O)c1ccncc1C=O
Broken: C-C in CC(=O)c1cnccc1C(N)=O 348.4, S-H in S 380.5
Formed: C-S in CS 311.1, C-H in NC(=O)c1ccncc1C=O 376.9
ΔH = 728.9 - 688.0 = 40.9 kJ/mol

CC(=O)NN1CCN(N)CC1 + S → CC(=O)NN1CCN(S)CC1 + N
Broken: N-N in CC(=O)NN1CCN(N)CC1 271.5, S-H in S 380.5
Formed: N-S in CC(=O)NN1CCN(S)CC1 265.7, N-H in N 448.6
ΔH = 652.0 - 714.3 = -62.3 kJ/mol